## Effects of one substituent, calculated (isolated molecules, 298.15 K, ±0.02 eV)

### Bond dissociation enthalpy

substituent: molecule | product | bond dissociation enthalpy (eV)
ethyl: CCCNC(=O)NCC(C)(C)C | CCCN[C]=O + CC(C)(C)C[NH] | 4.047
trifluoromethyl: CC(C)(C)CNC(=O)NCC(F)(F)F | CC(C)(C)C[NH] + O=[C]NCC(F)(F)F | 4.146
fluoro: CC(C)(C)CNC(=O)NCF | CC(C)(C)C[NH] + O=[C]NCF | 4.148
methoxy: COCNC(=O)NCC(C)(C)C | COCN[C]=O + CC(C)(C)C[NH] | 4.124
cyclopropyl: CC(C)(C)CNC(=O)NCC1CC1 | CC(C)(C)C[NH] + O=[C]NCC1CC1 | 4.053
phenyl: CC(C)(C)CNC(=O)NCc1ccccc1 | CC(C)(C)C[NH] + O=[C]NCc1ccccc1 | 4.120
isopropyl: CC(C)CNC(=O)NCC(C)(C)C | CC(C)CN[C]=O + CC(C)(C)C[NH] | 4.051
nitro: CC(C)(C)CNC(=O)NC[N+](=O)[O-] | CC(C)(C)C[NH] + O=[C]NC[N+](=O)[O-] | 4.277

### Deprotonation enthalpy

substituent: molecule | product | deprotonation enthalpy (eV)
hydroxy: CS(=O)(=O)CC(O)N=O | CS(=O)(=O)[CH-]C(O)N=O | 15.146
methylsulfonyl: CS(=O)(=O)CC(N=O)S(C)(=O)=O | CS(=O)(=O)[CH-]C(N=O)S(C)(=O)=O | 14.916
dimethylamino: CN(C)C(CS(C)(=O)=O)N=O | CN(C)C([CH-]S(C)(=O)=O)N=O | 15.273
2-thienyl: CS(=O)(=O)CC(N=O)c1cccs1 | CS(=O)(=O)[CH-]C(N=O)c1cccs1 | 15.160
H: CS(=O)(=O)CCN=O | CS(=O)(=O)[CH-]CN=O | 15.309
trifluoromethyl: CS(=O)(=O)CC(N=O)C(F)(F)F | CS(=O)(=O)[CH-]C(N=O)C(F)(F)F | 14.785

### Oxime formation with NO

substituent: molecule | product | reaction enthalpy (eV)
isopropyl: CC(C)C(C=O)Cc1ccco1 | CC(C)C(C=NO)Cc1ccco1 + O | -0.558
silyl: O=CC([SiH3])Cc1ccco1 | ON=CC([SiH3])Cc1ccco1 + O | -0.497
methylthio: CSC(C=O)Cc1ccco1 | CSC(C=NO)Cc1ccco1 + O | -0.540
allyl: C=CCC(C=O)Cc1ccco1 | C=CCC(C=NO)Cc1ccco1 + O | -0.526
H: O=CCCc1ccco1 | ON=CCCc1ccco1 + O | -0.528
2-furyl: O=CC(Cc1ccco1)c1ccco1 | ON=CC(Cc1ccco1)c1ccco1 + O | -0.540
formyl: O=CC(C=O)Cc1ccco1 | O=CC(C=NO)Cc1ccco1 + O | -0.615